## Dissociation curves, calculated (isolated molecules, molecules kept rigid in the shapes that they have in contact, zero with the same shapes far apart, machine-learned potential, ±0.1 kcal/mol)

### N#CCS and FC(F)F, N···C

| distance (Å) | energy (kcal/mol) |
| --- | --- |
| 2.85 | -1.9 |
| 3.05 | -3.7 |
| 3.25 | -4.1 |
| 3.45 | -3.9 |
| 3.65 | -3.5 |
| 3.95 | -2.7 |
| 4.25 | -2.1 |
| 4.75 | -1.4 |
| 5.25 | -0.9 |
| 6.25 | -0.5 |
| 7.25 | -0.3 |
| 9.25 | -0.1 |

### OC[C@@H]1C[N@@]1[SiH3] and CC#N, O···C

| distance (Å) | energy (kcal/mol) |
| --- | --- |
| 2.83 | -2.2 |
| 3.03 | -4.6 |
| 3.23 | -5.1 |
| 3.43 | -4.8 |
| 3.63 | -4.2 |
| 3.93 | -3.3 |
| 4.23 | -2.5 |
| 4.73 | -1.7 |
| 5.23 | -1.1 |
| 6.23 | -0.6 |
| 7.23 | -0.3 |
| 9.23 | -0.1 |